**Calculated conformers (isolated molecules, atoms numbered as in the SMILES, hydrogens last, ±0.004 eV)**

C=CO[C@@H](/C=C\[C@H]1CO1)S(C)(=O)=O:

conformer: shape | relative energy (eV)
1: C1-C2-O3-C4 -3°; C2-O3-C4-C5 76°; O3-C4-C5-C6 38°; C5-C6-C7-C8 149°; O3-C4-S10-C11 56° | 0.000
2: C1-C2-O3-C4 176°; C2-O3-C4-C5 156°; O3-C4-C5-C6 0°; C5-C6-C7-C8 143°; O3-C4-S10-C11 -57° | 0.025
3: C1-C2-O3-C4 -4°; C2-O3-C4-C5 80°; O3-C4-C5-C6 -154°; C5-C6-C7-C8 90°; O3-C4-S10-C11 -60° | 0.046

COC(=O)COc1cccc(-c2ccccc2)c1:

1: C1-O2-C3-O4 2°; O2-C3-C5-O6 31°; C3-C5-O6-C7 65°; C5-O6-C7-C8 -175°; C10-C11-C12-C13 144° | 0.000
2: C1-O2-C3-O4 3°; O2-C3-C5-O6 23°; C3-C5-O6-C7 69°; C5-O6-C7-C8 -180°; C10-C11-C12-C13 -142° | 0.010
3: C1-O2-C3-O4 2°; O2-C3-C5-O6 25°; C3-C5-O6-C7 69°; C5-O6-C7-C8 1°; C10-C11-C12-C13 38° | 0.016
4: C1-O2-C3-O4 -2°; O2-C3-C5-O6 -26°; C3-C5-O6-C7 -68°; C5-O6-C7-C8 -3°; C10-C11-C12-C13 -142° | 0.017
5: C1-O2-C3-O4 1°; O2-C3-C5-O6 -173°; C3-C5-O6-C7 76°; C5-O6-C7-C8 -3°; C10-C11-C12-C13 38° | 0.030